Conformers (calculated, isolated molecules, atoms numbered as in the SMILES, hydrogens last, from a machine-learned potential, ±0.4 kJ/mol):

O=C(O)N1C[C@@H]([N+](=O)[O-])CC1=O

conformer  shape                                                                                   energy above the lowest (kJ/mol)
1          O1-C2-O3-H13 179°; O1-C2-N4-C5 0°; C5-C6-N7-O8 81°; hydrogen bond O3-H···O12 1.72 Å     0.00
2          O1-C2-O3-H13 -179°; O1-C2-N4-C5 2°; C5-C6-N7-O8 -116°; hydrogen bond O3-H···O12 1.72 Å  3.13
3          O1-C2-O3-H13 0°; O1-C2-N4-C5 1°; C5-C6-N7-O8 82°                                        24.16
4          O1-C2-O3-H13 -1°; O1-C2-N4-C5 1°; C5-C6-N7-O8 61°                                       26.16
5          O1-C2-O3-H13 1°; O1-C2-N4-C5 180°; C5-C6-N7-O8 -92°                                     32.15

O=C(O)C=C=CCCC(=O)O

conformer  shape                                                                                                                       energy above the lowest (kJ/mol)
1          O1-C2-O3-H12 1°; O1-C2-C4-C5 -180°; C5-C6-C7-C8 8°; C6-C7-C8-C9 71°; C7-C8-C9-O10 33°                                       0.00
2          O1-C2-O3-H12 170°; O1-C2-C4-C5 159°; C5-C6-C7-C8 -17°; C6-C7-C8-C9 -78°; C7-C8-C9-O10 62°; hydrogen bond O3-H···O10 1.85 Å  4.03
3          O1-C2-O3-H12 0°; O1-C2-C4-C5 0°; C5-C6-C7-C8 117°; C6-C7-C8-C9 177°; C7-C8-C9-O10 -2°                                       5.00
4          O1-C2-O3-H12 0°; O1-C2-C4-C5 -179°; C5-C6-C7-C8 113°; C6-C7-C8-C9 179°; C7-C8-C9-O10 94°                                    6.77
5          O1-C2-O3-H12 0°; O1-C2-C4-C5 -1°; C5-C6-C7-C8 117°; C6-C7-C8-C9 59°; C7-C8-C9-O10 -138°                                     7.85

NC(=S)NO

conformer  shape                                                  energy above the lowest (kJ/mol)
1          H6-N1-C2-S3 -167°; N1-C2-N4-O5 -23°; C2-N4-O5-H9 123°  0.00
2          H6-N1-C2-S3 10°; N1-C2-N4-O5 -18°; C2-N4-O5-H9 -71°    9.24
3          H6-N1-C2-S3 -12°; N1-C2-N4-O5 170°; C2-N4-O5-H9 2°     9.75

C/N=C(/CCOC)[C@@H]1CO1

conformer  shape                                                                    energy above the lowest (kJ/mol)
1          N2-C3-C4-C5 61°; C3-C4-C5-O6 66°; C4-C5-O6-C7 -175°; N2-C3-C8-C9 -131°   0.00
2          N2-C3-C4-C5 114°; C3-C4-C5-O6 -44°; C4-C5-O6-C7 -66°; N2-C3-C8-C9 -109°  2.03
3          N2-C3-C4-C5 79°; C3-C4-C5-O6 65°; C4-C5-O6-C7 77°; N2-C3-C8-C9 -106°     3.90
4          N2-C3-C4-C5 -86°; C3-C4-C5-O6 -58°; C4-C5-O6-C7 179°; N2-C3-C8-C9 -76°   6.85
5          N2-C3-C4-C5 -116°; C3-C4-C5-O6 47°; C4-C5-O6-C7 65°; N2-C3-C8-C9 98°     10.19

C/N=C(\CCOC)[C@@H]1CO1

conformer  shape                                                                    energy above the lowest (kJ/mol)
1          N2-C3-C4-C5 78°; C3-C4-C5-O6 173°; C4-C5-O6-C7 72°; N2-C3-C8-C9 -150°    0.00
2          N2-C3-C4-C5 -81°; C3-C4-C5-O6 -59°; C4-C5-O6-C7 177°; N2-C3-C8-C9 -35°   4.01
3          N2-C3-C4-C5 96°; C3-C4-C5-O6 178°; C4-C5-O6-C7 180°; N2-C3-C8-C9 -28°    5.10
4          N2-C3-C4-C5 -88°; C3-C4-C5-O6 -179°; C4-C5-O6-C7 179°; N2-C3-C8-C9 -26°  7.45
5          N2-C3-C4-C5 -142°; C3-C4-C5-O6 52°; C4-C5-O6-C7 68°; N2-C3-C8-C9 -53°    8.10

O=C(Cc1ccco1)[C@@H]1CC[C@@H]2CCNC[C@@H]2C1

conformer  shape                                                  energy above the lowest (kJ/mol)
1          O1-C2-C3-C4 138°; C2-C3-C4-C5 116°; O1-C2-C9-C10 113°  0.00
2          O1-C2-C3-C4 126°; C2-C3-C4-C5 -91°; O1-C2-C9-C10 114°  0.82
3          O1-C2-C3-C4 -139°; C2-C3-C4-C5 -118°; O1-C2-C9-C10 9°  0.99
4          O1-C2-C3-C4 150°; C2-C3-C4-C5 -87°; O1-C2-C9-C10 101°  2.82
5          O1-C2-C3-C4 -90°; C2-C3-C4-C5 57°; O1-C2-C9-C10 112°   5.99